## Enthalpies of isomers, computed (gas phase, 298.15 K)

### C3H3BrF2 (±0.7 kJ/mol)

isomer: relative enthalpy (kJ/mol)
FC(F)/C=C/Br: 0
FC(F)/C=C\Br: 1

### C8H8BN3O2 (±3 kJ/mol)

OB(O)Nc1cccc2ccnnc12: 46
OB(O)c1cc(-c2ccncc2)n[nH]1: 95
OB(O)c1cc(-c2ccncc2)[nH]n1: 101
Nc1nc2ccccc2nc1B(O)O: 0
Nc1ccnc2cc(B(O)O)ncc12: 28

### C10H9NO2 (±2 kJ/mol)

N#Cc1ccc([C@H](O)CC=O)cc1: 25
CC(=O)[C@H](O)c1ccc(C#N)cc1: 0

### C6H9NO2 (±1.7 kJ/mol)

O/N=C/[C@H]1CC[C@H]2O[C@@H]12: 234
COc1cccn1CO: 78
CCOCc1ncco1: 73
Cc1coc(CCO)n1: 3
OCCOc1cc[nH]c1: 76
CCOc1cnoc1C: 166
Cc1cnc(CCO)o1: 0
CC(=O)C1(NC=O)CC1: 33
CNc1coc(OC)c1: 126